**Electron affinities of radicals, calculated (isolated molecules, 298.15 K, ±2 kJ/mol)**

radical	anion	electron affinity (kJ/mol)
[NH]C(CCc1ccccc1)CC(F)(F)F	[NH-]C(CCc1ccccc1)CC(F)(F)F	144
C[C](Cl)C(N)=O	C[C-](Cl)C(N)=O	153
C=CC=CC[CH]C#N	C=CC=CC[CH-]C#N	157
CC(C)[CH]C(=O)CC(C)C	CC(C)[CH-]C(=O)CC(C)C	178
C[Si](C)(C)C1(C#N)N[C](S(C)(=O)=O)CO1	C[Si](C)(C)C1(C#N)N[C-](S(C)(=O)=O)CO1	208
C#CCc1cc([S])n[nH]1	C#CCc1cc([S-])n[nH]1	209
[O]CCC1CC2CCCC2(S(=O)(=O)Nc2cnc[nH]2)C1	O=S(=O)(Nc1cnc[nH]1)C12CCCC1CC(CC[O-])C2	218
C=C(C)C=C[C](C=O)S(C)=O	C=C(C)C=C[C-](C=O)S(C)=O	242
C[Si](C)(C)C1(C#N)[N]C(S(C)(=O)=O)CO1	C[Si](C)(C)C1(C#N)[N-]C(S(C)(=O)=O)CO1	263
[CH2]S(=O)(=O)C1COC(C#N)([Si](C)(C)C)N1	[CH2-]S(=O)(=O)C1COC(C#N)([Si](C)(C)C)N1	272
O=S(=O)([N]c1cnc[nH]1)C12CCCC1CC(CCO)C2	O=S(=O)([N-]c1cnc[nH]1)C12CCCC1CC(CCO)C2	273
O=S(=O)(NC1=CN=C[N]1)C12CCCC1CC(CCO)C2	O=S(=O)(Nc1cnc[n-]1)C12CCCC1CC(CCO)C2	273
C#CCC1=CC(S)=N[N]1	C#CCc1cc(S)n[n-]1	286
[C]#CCCCC#C	[C-]#CCCCC#C	292
CC(C)C1=Nc2ccc(C(C)(C)C)cc2[N]1	CC(C)c1nc2ccc(C(C)(C)C)cc2[n-]1	292
CC(Cl)C([NH])=O	CC(Cl)C([NH-])=O	308
[C]#Cc1cc(C(C)(C)C)cc(C(=O)OC)n1	[C-]#Cc1cc(C(C)(C)C)cc(C(=O)OC)n1	336
[C]#CCc1cc(S)n[nH]1	[C-]#CCc1cc(S)n[nH]1	348